Computed reaction enthalpies from bond strengths (gas phase, 298.15 K, bond dissociation enthalpies in kJ/mol, ±2 kJ/mol):

O=P(O)(O)Cc1ccco1 + hydrogen chloride, Cl -> O=P(O)(O)CCl + furan, c1ccoc1
Broken: C-C in O=P(O)(O)Cc1ccco1 467.6, Cl-H in hydrogen chloride, Cl 431.1
Formed: C-Cl in O=P(O)(O)CCl 334.9, C-H in furan, c1ccoc1 501.7
ΔH = 898.7 - 836.6 = 62.1 kJ/mol